A relaxed molecule: computed positions (Å); atoms in the order of the SMILES, hydrogens last

## CC/C=[O+]\[O-]

atom x y z
C1 -1.435 -0.140 0.183
C2 0.072 -0.197 0.377
C3 0.815 0.412 -0.733
O4 2.083 0.453 -0.744
O5 2.712 -0.100 0.328
H6 -1.737 -0.670 -0.719
H7 -1.944 -0.600 1.025
H8 -1.783 0.890 0.103
H9 0.448 -1.219 0.491
H10 0.402 0.303 1.294
H11 0.370 0.869 -1.608